## Bonds broken and formed (computed, isolated molecules, 298.15 K, bond dissociation enthalpies in kJ/mol, ±2 kJ/mol)

O=Cc1cccc(CCCO)c1 + BrBr → O=Cc1cccc(CCBr)c1 + OCBr
Broken: C-C in O=Cc1cccc(CCCO)c1 367.3, Br-Br in BrBr 192.5
Formed: C-Br in O=Cc1cccc(CCBr)c1 299.1, C-Br in OCBr 287.5
ΔH = 559.8 - 586.6 = -26.8 kJ/mol

O=C(O)CCC(=O)C=CO + ClCl → O=C(C=CO)CCCl + O=C(O)Cl
Broken: C-C in O=C(O)CCC(=O)C=CO 392.8, Cl-Cl in ClCl 242.0
Formed: C-Cl in O=C(C=CO)CCCl 352.2, C-Cl in O=C(O)Cl 352.0
ΔH = 634.8 - 704.2 = -69.4 kJ/mol

OCc1cocc1CO + [H][H] → OCc1ccoc1 + CO
Broken: C-C in OCc1cocc1CO 457.9, H-H in [H][H] 435.4
Formed: C-H in OCc1ccoc1 503.7, C-H in CO 401.6
ΔH = 893.3 - 905.3 = -12.0 kJ/mol

Clc1cscn1 + F → Fc1nc(Cl)cs1 + [H][H]
Broken: C-H in Clc1cscn1 470.5, F-H in F 570.3
Formed: C-F in Fc1nc(Cl)cs1 515.3, H-H in [H][H] 435.4
ΔH = 1040.8 - 950.7 = 90.1 kJ/mol